Computed bonds broken and formed (isolated molecules, 298.15 K, bond dissociation enthalpies in kJ/mol, ±2 kJ/mol)

O=C(O)c1cccc(C(=O)CC2CC2)c1 + C → CC(=O)c1cccc(C(=O)O)c1 + CC1CC1
Broken: C-C in O=C(O)c1cccc(C(=O)CC2CC2)c1 342.5, C-H in C 438.0
Formed: C-C in CC(=O)c1cccc(C(=O)O)c1 358.8, C-H in CC1CC1 412.2
ΔH = 780.5 - 771.0 = 9.5 kJ/mol

O=[N+]([O-])c1ccc(C2C3C=CC=CC32)cc1 + C → CC1C2C=CC=CC12 + O=[N+]([O-])c1ccccc1
Broken: C-C in O=[N+]([O-])c1ccc(C2C3C=CC=CC32)cc1 480.3, C-H in C 438.0
Formed: C-C in CC1C2C=CC=CC12 413.6, C-H in O=[N+]([O-])c1ccccc1 474.3
ΔH = 918.3 - 887.9 = 30.4 kJ/mol

COC(=O)c1ccc(C(N)=O)cc1 + [H][H] → N + COC(=O)c1ccc(C=O)cc1
Broken: N-C in COC(=O)c1ccc(C(N)=O)cc1 412.1, H-H in [H][H] 435.4
Formed: N-H in N 448.6, C-H in COC(=O)c1ccc(C=O)cc1 381.4
ΔH = 847.5 - 830.0 = 17.5 kJ/mol

COCCN=C=S + ClCl → Cl + COC(Cl)CN=C=S
Broken: H-C in COCCN=C=S 396.1, Cl-Cl in ClCl 242.0
Formed: H-Cl in Cl 431.1, C-Cl in COC(Cl)CN=C=S 348.1
ΔH = 638.1 - 779.2 = -141.1 kJ/mol